A relaxed molecule: calculated positions (Å); atoms in the order of the SMILES, hydrogens last

{"atoms": ["C", "O", "C", "C", "C", "C", "C", "C", "C", "C", "C", "C", "N", "C", "C", "H", "H", "H", "H", "H", "H", "H", "H", "H", "H", "H", "H", "H", "H", "H", "H", "H"],
 "positions": [[-4.5, 2.887, 1.975], [-3.959, 3.114, 0.69], [-2.829, 2.427, 0.368], [-2.178, 1.537, 1.217], [-1.027, 0.885, 0.773], [-0.513, 1.099, -0.5], [0.729, 0.413, -0.952], [0.726, -0.4, -2.212], [0.83, -1.093, -0.872], [2.105, -1.71, -0.474], [2.204, -2.821, 0.259], [3.492, -3.467, 0.671], [4.65, -2.843, 0.039], [-1.183, 1.997, -1.336], [-2.324, 2.655, -0.914], [-3.795, 3.173, 2.758], [-5.386, 3.509, 2.041], [-4.78, 1.84, 2.106], [-2.549, 1.341, 2.211], [-0.526, 0.191, 1.435], [1.654, 0.937, -0.739], [-0.21, -0.49, -2.743], [1.611, -0.386, -2.831], [-0.065, -1.599, -0.536], [3.012, -1.21, -0.795], [1.3, -3.318, 0.594], [3.415, -4.543, 0.47], [3.611, -3.369, 1.753], [4.629, -3.016, -0.958], [5.501, -3.259, 0.39], [-0.802, 2.175, -2.333], [-2.845, 3.348, -1.559]]}

SMILES: COc1ccc([C@@H]2C[C@H]2/C=C/CN)cc1